**Calculated reaction enthalpies from bond strengths (isolated molecules, 298.15 K, bond dissociation enthalpies in kcal/mol, from a machine-learned potential, ±0.7 kcal/mol)**

C=CC(OC(=O)COc1ccccc1)C1CCC1 + F (hydrogen fluoride) -> C=CF + O=C(COc1ccccc1)OCC1CCC1: ΔH 12.9 kcal/mol
  broken: C-C in C=CC(OC(=O)COc1ccccc1)C1CCC1 98.9, F-H in F (hydrogen fluoride) 136.3
  formed: C-F in C=CF 124.1, C-H in O=C(COc1ccccc1)OCC1CCC1 98.2